# Deprotonation enthalpies of CC(=O)Nc1nc2ccc([N+](=O)[O-])cc2[nH]1 (calculated, gas phase, 298.15 K, machine-learned potential, ±3 kJ/mol)

ion formed: atom; deprotonation enthalpy (kJ/mol)
CC(=O)Nc1nc2ccc([N+](=O)[O-])cc2[n-]1: N; 1350
CC(=O)[N-]c1nc2ccc([N+](=O)[O-])cc2[nH]1: N; 1362
[CH2-]C(=O)Nc1nc2ccc([N+](=O)[O-])cc2[nH]1: C; 1439